## Computed bonds broken and formed (isolated molecules, 298.15 K, bond dissociation enthalpies in kJ/mol, from a machine-learned potential, ±1.8 kJ/mol)

CCC#CCBr + F (hydrogen fluoride) → CF (fluoromethane) + CC#CCBr; broken C-C in CCC#CCBr 327.7, F-H in F (hydrogen fluoride) 570.3; formed C-F in CF (fluoromethane) 461.5, C-H in CC#CCBr 379.8; ΔH 898.0 - 841.3 = 56.7 kJ/mol